**Calculated bond dissociation enthalpies (gas phase, 298.15 K, from a machine-learned potential, ±0.02 eV)**

C=C(C)C1=CCCS1(=O)=O:

| bond | radicals formed | bond dissociation enthalpy (eV) |
| --- | --- | --- |
| C-H | C=C(C)C1=C[CH]CS1(=O)=O + [H] (hydrogen atom) | 3.520 |
| C-H | [CH2]C(=C)C1=CCCS1(=O)=O + [H] (hydrogen atom) | 3.924 |
| C-C | C=[C]C1=CCCS1(=O)=O + [CH3] (methyl radical) | 4.075 |
| C-H | C=C(C)C1=CC[CH]S1(=O)=O + [H] (hydrogen atom) | 4.305 |
| C-H | C=C(C)C1=[C]CCS1(=O)=O + [H] (hydrogen atom) | 4.840 |
| C-H | [CH]=C(C)C1=CCCS1(=O)=O + [H] (hydrogen atom) | 4.884 |
| C-C | C=[C]C + O=S1(=O)[C]=CCC1 | 5.205 |

CC#CC1=CCCS1(=O)=O:

| bond | radicals formed | bond dissociation enthalpy (eV) |
| --- | --- | --- |
| C-H | CC#CC1=C[CH]CS1(=O)=O + [H] (hydrogen atom) | 3.527 |
| C-H | [CH2]C#CC1=CCCS1(=O)=O + [H] (hydrogen atom) | 3.840 |
| C-H | CC#CC1=CC[CH]S1(=O)=O + [H] (hydrogen atom) | 4.306 |
| C-H | CC#CC1=[C]CCS1(=O)=O + [H] (hydrogen atom) | 4.884 |
| C-C | [CH3] (methyl radical) + [C]#CC1=CCCS1(=O)=O | 5.493 |
| C-C | [C]#CC + O=S1(=O)[C]=CCC1 | 6.226 |

CC(=O)NC1=CCCS1(=O)=O:

| bond | radicals formed | bond dissociation enthalpy (eV) |
| --- | --- | --- |
| C-N | C[C]=O (acetyl radical) + [NH]C1=CCCS1(=O)=O | 3.587 |
| C-H | CC(=O)NC1=C[CH]CS1(=O)=O + [H] (hydrogen atom) | 3.662 |
| C-C | [CH3] (methyl radical) + O=[C]NC1=CCCS1(=O)=O | 3.915 |
| C-H | [CH2]C(=O)NC1=CCCS1(=O)=O + [H] (hydrogen atom) | 4.250 |
| N-H | CC(=O)[N]C1=CCCS1(=O)=O + [H] (hydrogen atom) | 4.289 |
| C-H | CC(=O)NC1=CC[CH]S1(=O)=O + [H] (hydrogen atom) | 4.323 |
| C-H | CC(=O)NC1=[C]CCS1(=O)=O + [H] (hydrogen atom) | 4.948 |
| C-N | CC([NH])=O + O=S1(=O)[C]=CCC1 | 4.999 |